Calculated geometry and vibrations (gas phase, Å, at the energy minimum):

**c1ccc(CCSSCc2ccccc2)cc1, C15H16S2**

33
c1ccc(CCSSCc2ccccc2)cc1 C15H16S2
C 0.459 -0.116 2.112
C -0.792 -0.597 4.114
H 2.338 1.270 -3.596
C -0.038 2.581 -0.529
C 0.890 2.019 -1.395
H -0.362 -0.567 -0.746
C -1.826 1.756 -1.911
H 0.987 0.589 1.483
C -0.112 0.308 3.306
H 1.028 0.360 -4.367
C -0.054 -1.611 -0.739
H -0.950 -2.225 -0.622
H -1.234 -0.270 5.045
H -0.022 1.343 3.608
S 0.564 -2.064 -2.389
C 0.361 -1.448 1.707
H 0.299 3.123 0.344
H 1.949 2.108 -1.187
C 0.471 1.315 -2.526
C -1.401 2.444 -0.781
S 2.183 -0.866 -2.654
H -1.422 -2.636 4.344
H -1.225 0.650 -3.653
C -0.893 1.196 -2.781
C 1.467 0.637 -3.411
H -2.882 1.649 -2.115
H 1.181 -2.946 0.406
H -2.124 2.871 -0.101
C -0.898 -1.926 3.720
H 1.856 -1.336 0.182
H -0.408 -3.383 2.221
C -0.326 -2.346 2.523
C 0.936 -1.884 0.387

Harmonic vibrations (cm^-1): 11, 30, 34, 50, 62, 83, 95, 148, 174, 212, 274, 298, 314, 342, 352, 410, 411, 483, 501, 523, 569, 575, 627, 629, 684, 705, 709, 718, 754, 777, 781, 822, 838, 856, 858, 887, 927, 930, 983, 986, 986, 1003, 1005, 1018, 1019, 1049, 1049, 1052, 1094, 1095, 1150, 1158, 1173, 1175, 1198, 1199, 1227, 1229, 1251, 1264, 1299, 1334, 1336, 1352, 1362, 1364, 1462, 1465, 1488, 1489, 1499, 1532, 1533, 1632, 1632, 1651, 1654, 3044, 3051, 3052, 3096, 3120, 3121, 3167, 3168, 3170, 3180, 3184, 3187, 3193, 3196, 3206, 3208
Zero-point energy: 707 kJ/mol
Entropy at 298.15 K (vibrations below 60 cm^-1 counted as 60): 543.4 J/(mol K)
Rotational constants (GHz): 0.552, 0.274, 0.213

**c1ccc(OCSSCC2CCC2)cc1, C12H16OS2**

31
c1ccc(OCSSCC2CCC2)cc1 C12H16OS2
H -2.676 0.921 0.506
S 1.854 2.219 1.351
H -2.471 -2.168 -2.472
H 0.210 4.051 -0.430
C -2.146 -1.213 -2.086
O -0.949 2.434 -0.507
H 1.594 -2.948 0.392
C -2.267 0.514 -0.408
H -0.609 -2.009 1.115
C 0.193 3.111 -0.972
C -2.690 -0.708 -0.908
S 1.753 2.235 -0.678
H 0.078 -1.643 2.714
C 0.753 0.847 1.831
H -0.751 -0.858 -3.675
H 0.015 1.298 -2.806
C 2.372 -1.190 1.437
H 0.928 0.760 2.907
H 2.717 -0.966 2.448
H -3.444 -1.268 -0.374
H 3.196 -1.049 0.742
C 0.294 -1.718 1.647
H 0.901 -0.358 0.068
C -0.747 0.753 -2.270
C 1.589 -2.521 1.394
H 1.857 -3.293 2.111
C 1.044 -0.461 1.145
C -1.181 -0.477 -2.759
H 0.148 3.300 -2.048
H -0.278 1.160 1.674
C -1.294 1.245 -1.088

Harmonic vibrations (cm^-1): 28, 34, 47, 53, 79, 111, 133, 160, 177, 231, 265, 304, 361, 373, 408, 419, 482, 517, 526, 575, 622, 623, 702, 703, 716, 764, 773, 792, 795, 832, 860, 901, 912, 937, 955, 966, 978, 986, 998, 1015, 1043, 1044, 1066, 1097, 1105, 1143, 1171, 1194, 1198, 1210, 1241, 1253, 1256, 1262, 1269, 1276, 1283, 1305, 1322, 1352, 1359, 1392, 1465, 1477, 1482, 1490, 1493, 1516, 1532, 1639, 1650, 3035, 3036, 3049, 3050, 3069, 3071, 3109, 3115, 3119, 3133, 3148, 3184, 3191, 3201, 3210, 3220
Zero-point energy: 674 kJ/mol
Entropy at 298.15 K (vibrations below 60 cm^-1 counted as 60): 519.4 J/(mol K)
Rotational constants (GHz): 0.559, 0.453, 0.305

**c1ccc(OCSSCc2ccco2)cc1, C12H12O2S2**

28
c1ccc(OCSSCc2ccco2)cc1 C12H12O2S2
S -1.930 1.451 -0.774
H 2.316 -3.028 -3.141
O -1.857 -1.216 -0.561
H 0.547 0.134 3.929
C 1.201 1.859 1.204
H -1.143 4.100 2.071
H 1.689 2.198 0.307
C 0.670 0.749 3.058
C -0.725 -1.624 -1.216
S -2.470 2.777 0.655
C 1.465 -2.637 -2.603
H 2.460 0.154 1.979
H -0.840 -0.052 0.811
H 0.193 -4.312 -3.048
H 0.533 0.074 -0.787
O -0.278 1.705 2.866
C 0.272 -3.356 -2.551
C -0.863 3.424 1.262
C 0.456 -0.891 -1.264
C 0.059 2.375 1.729
H -1.752 -3.400 -1.808
C 1.601 0.794 2.074
C -1.773 -0.077 0.247
H -0.395 3.996 0.466
H 2.463 -0.839 -1.999
C 1.546 -1.411 -1.961
C -0.820 -2.855 -1.861
H -2.625 -0.092 0.918

Harmonic vibrations (cm^-1): 26, 38, 43, 58, 82, 94, 131, 185, 192, 217, 277, 310, 327, 362, 420, 490, 514, 544, 565, 609, 621, 623, 702, 716, 722, 734, 754, 765, 796, 825, 834, 871, 882, 901, 904, 957, 971, 979, 997, 1016, 1030, 1046, 1090, 1098, 1107, 1149, 1170, 1186, 1198, 1235, 1236, 1273, 1281, 1292, 1329, 1349, 1362, 1425, 1452, 1491, 1502, 1534, 1545, 1637, 1640, 1651, 3061, 3063, 3135, 3151, 3182, 3190, 3204, 3211, 3214, 3256, 3267, 3293
Zero-point energy: 566 kJ/mol
Entropy at 298.15 K (vibrations below 60 cm^-1 counted as 60): 520.1 J/(mol K)
Rotational constants (GHz): 0.717, 0.285, 0.235

**c1csc(CSSCC2CC2)c1, C9H12S3**

24
c1csc(CSSCC2CC2)c1 C9H12S3
S -0.045 0.479 2.312
C 1.623 2.076 1.218
C -2.096 1.667 0.812
H 2.370 0.576 2.645
H 1.812 -2.172 -0.427
H 0.564 -0.001 -0.628
C 0.143 -0.333 -1.577
H 1.277 -3.607 -1.414
H 2.540 2.575 0.949
H 0.165 3.208 -0.016
C 1.004 -2.679 -0.936
C -0.665 1.647 1.209
C 1.563 1.034 2.098
H 0.815 -0.002 -2.374
H -2.765 1.552 1.665
H -0.464 -2.209 -2.520
H -2.326 2.606 0.313
C 0.342 2.425 0.706
H -1.036 -3.404 -0.416
C -0.372 -2.556 -0.343
S -1.376 0.614 -1.919
H -0.478 -1.968 0.555
S -2.562 0.291 -0.306
C -0.034 -1.820 -1.607

Harmonic vibrations (cm^-1): 45, 51, 64, 67, 86, 136, 182, 227, 229, 306, 327, 342, 409, 496, 524, 567, 606, 662, 701, 707, 712, 761, 777, 812, 842, 844, 869, 872, 892, 916, 940, 1000, 1049, 1058, 1078, 1095, 1118, 1129, 1140, 1202, 1216, 1225, 1251, 1260, 1266, 1282, 1392, 1411, 1458, 1459, 1474, 1480, 1517, 1576, 3034, 3054, 3104, 3121, 3140, 3151, 3168, 3212, 3226, 3229, 3245, 3254
Zero-point energy: 497 kJ/mol
Entropy at 298.15 K (vibrations below 60 cm^-1 counted as 60): 480.6 J/(mol K)
Rotational constants (GHz): 0.789, 0.558, 0.436